Relaxed molecules: calculated positions (nm); atoms in the order of the SMILES, hydrogens last

# CN(C)/C=C/[C@H](C=O)OC(F)(F)F

| atom | x (nm) | y (nm) | z (nm) |
| --- | --- | --- | --- |
| C1 | -0.1766 | 0.2509 | -0.1285 |
| N2 | -0.1741 | 0.1238 | -0.0590 |
| C3 | -0.2539 | 0.1167 | 0.0610 |
| C4 | -0.0569 | 0.0533 | -0.0619 |
| C5 | -0.0132 | -0.0351 | 0.0297 |
| C6 | 0.1090 | -0.1155 | 0.0042 |
| C7 | 0.0724 | -0.2627 | -0.0061 |
| O8 | 0.0541 | -0.3180 | -0.1112 |
| O9 | 0.1983 | -0.0970 | 0.1171 |
| C10 | 0.3269 | -0.1248 | 0.0932 |
| F11 | 0.3946 | -0.1115 | 0.2058 |
| F12 | 0.3452 | -0.2494 | 0.0474 |
| F13 | 0.3808 | -0.0428 | 0.0021 |
| H14 | -0.1198 | 0.2427 | -0.2209 |
| H15 | -0.1339 | 0.3320 | -0.0685 |
| H16 | -0.2794 | 0.2767 | -0.1534 |
| H17 | -0.3477 | 0.1691 | 0.0442 |
| H18 | -0.2762 | 0.0127 | 0.0843 |
| H19 | -0.2032 | 0.1617 | 0.1472 |
| H20 | 0.0026 | 0.0709 | -0.1508 |
| H21 | -0.0669 | -0.0549 | 0.1214 |
| H22 | 0.1578 | -0.0846 | -0.0882 |
| H23 | 0.0598 | -0.3143 | 0.0907 |

Angles: C1–N2–C3 116°, C1–N2–C4 117°, C3–N2–C4 118°, N2–C4–C5 127°, C4–C5–C6 120°, C5–C6–C7 110°, C5–C6–O9 108°, C7–C6–O9 109°, C6–C7–O8 123°, C6–O9–C10 115°, O9–C10–F11 109°, O9–C10–F12 113°, O9–C10–F13 112°, F11–C10–F12 108°, F11–C10–F13 108°, F12–C10–F13 106°

C6 [C@H]: H22, C7, O9 anticlockwise seen from C5
C4=C5 E: N2 and C6 on opposite sides

# C=C[C@H](CCO)C[C@H](C=C)C(N)=O

| atom | x (nm) | y (nm) | z (nm) |
| --- | --- | --- | --- |
| C1 | -0.0905 | 0.1211 | 0.2022 |
| C2 | -0.1124 | 0.1076 | 0.0713 |
| C3 | -0.0054 | 0.0924 | -0.0328 |
| C4 | -0.0082 | 0.2064 | -0.1353 |
| C5 | 0.0215 | 0.3439 | -0.0778 |
| O6 | -0.0857 | 0.3991 | -0.0032 |
| C7 | -0.0210 | -0.0416 | -0.1050 |
| C8 | -0.0065 | -0.1629 | -0.0133 |
| C9 | 0.1307 | -0.1711 | 0.0465 |
| C10 | 0.1556 | -0.1782 | 0.1773 |
| C11 | -0.0462 | -0.2899 | -0.0894 |
| N12 | 0.0103 | -0.4047 | -0.0441 |
| O13 | -0.1252 | -0.2884 | -0.1817 |
| H14 | -0.1722 | 0.1311 | 0.2723 |
| H15 | 0.0101 | 0.1225 | 0.2420 |
| H16 | -0.2147 | 0.1062 | 0.0343 |
| H17 | 0.0916 | 0.0946 | 0.0180 |
| H18 | 0.0665 | 0.1845 | -0.2120 |
| H19 | -0.1054 | 0.2091 | -0.1850 |
| H20 | 0.0398 | 0.4143 | -0.1588 |
| H21 | 0.1127 | 0.3397 | -0.0170 |
| H22 | -0.1020 | 0.3412 | 0.0716 |
| H23 | 0.0539 | -0.0483 | -0.1845 |
| H24 | -0.1183 | -0.0466 | -0.1539 |
| H25 | -0.0789 | -0.1546 | 0.0684 |
| H26 | 0.2137 | -0.1702 | -0.0236 |
| H27 | 0.2566 | -0.1833 | 0.2154 |
| H28 | 0.0748 | -0.1779 | 0.2495 |
| H29 | 0.0728 | -0.4045 | 0.0342 |
| H30 | -0.0187 | -0.4913 | -0.0856 |

Angles: C1–C2–C3 125°, C2–C3–C4 112°, C2–C3–C7 110°, C4–C3–C7 110°, C3–C4–C5 115°, C4–C5–O6 114°, C3–C7–C8 114°, C7–C8–C9 112°, C7–C8–C11 110°, C9–C8–C11 113°, C8–C9–C10 124°, C8–C11–N12 115°, C8–C11–O13 122°, N12–C11–O13 122°

C3 [C@H]: H17, C4, C7 anticlockwise seen from C2
C8 [C@H]: H25, C9, C11 anticlockwise seen from C7

# C=CO[C@H](/C=C/C=O)[N+](=O)[O-]

| atom | x (nm) | y (nm) | z (nm) |
| --- | --- | --- | --- |
| C1 | 0.0039 | -0.2974 | -0.0490 |
| C2 | -0.0948 | -0.2087 | -0.0435 |
| O3 | -0.0840 | -0.0735 | -0.0219 |
| C4 | 0.0412 | -0.0252 | 0.0048 |
| C5 | 0.0356 | 0.1161 | 0.0521 |
| C6 | -0.0780 | 0.1826 | 0.0737 |
| C7 | -0.0731 | 0.3219 | 0.1212 |
| O8 | -0.1717 | 0.3880 | 0.1441 |
| N9 | 0.1284 | -0.0248 | -0.1226 |
| O10 | 0.2487 | -0.0217 | -0.1019 |
| O11 | 0.0729 | -0.0242 | -0.2301 |
| H12 | -0.0220 | -0.4007 | -0.0659 |
| H13 | 0.1086 | -0.2733 | -0.0391 |
| H14 | -0.1985 | -0.2350 | -0.0568 |
| H15 | 0.0977 | -0.0887 | 0.0732 |
| H16 | 0.1319 | 0.1631 | 0.0687 |
| H17 | -0.1750 | 0.1378 | 0.0579 |
| H18 | 0.0281 | 0.3637 | 0.1351 |

Angles: C1–C2–O3 127°, C2–O3–C4 117°, O3–C4–C5 111°, O3–C4–N9 111°, C5–C4–N9 106°, C4–C5–C6 124°, C5–C6–C7 120°, C6–C7–O8 123°, C4–N9–O10 115°, C4–N9–O11 118°, O10–N9–O11 127°

C4 [C@H]: H15, C5, N9 anticlockwise seen from O3
C5=C6 E: C4 and C7 on opposite sides

# N#CNC(=S)NO

| atom | x (nm) | y (nm) | z (nm) |
| --- | --- | --- | --- |
| N1 | 0.1899 | 0.1778 | -0.1214 |
| C2 | 0.1499 | 0.1214 | -0.0283 |
| N3 | 0.0953 | 0.0521 | 0.0721 |
| C4 | -0.0172 | -0.0282 | 0.0550 |
| S5 | -0.0826 | -0.1150 | 0.1801 |
| N6 | -0.0670 | -0.0292 | -0.0675 |
| O7 | -0.1770 | -0.1059 | -0.0971 |
| H8 | 0.1350 | 0.0545 | 0.1644 |
| H9 | -0.0294 | 0.0195 | -0.1471 |
| H10 | -0.1969 | -0.1470 | -0.0101 |

Angles: N1–C2–N3 175°, C2–N3–C4 122°, N3–C4–S5 122°, N3–C4–N6 115°, S5–C4–N6 123°, C4–N6–O7 120°

# COc1ccc(COC(=O)/C=C/F)cc1

| atom | x (nm) | y (nm) | z (nm) |
| --- | --- | --- | --- |
| C1 | 0.3220 | 0.1859 | 0.2591 |
| O2 | 0.3376 | 0.0837 | 0.1625 |
| C3 | 0.2247 | 0.0211 | 0.1203 |
| C4 | 0.2432 | -0.0788 | 0.0245 |
| C5 | 0.1342 | -0.1483 | -0.0244 |
| C6 | 0.0049 | -0.1201 | 0.0203 |
| C7 | -0.1124 | -0.1948 | -0.0354 |
| O8 | -0.1574 | -0.1376 | -0.1606 |
| C9 | -0.2437 | -0.0355 | -0.1498 |
| O10 | -0.2869 | 0.0066 | -0.0451 |
| C11 | -0.2787 | 0.0164 | -0.2832 |
| C12 | -0.3650 | 0.1170 | -0.2911 |
| F13 | -0.4012 | 0.1686 | -0.4083 |
| C14 | -0.0122 | -0.0204 | 0.1156 |
| C15 | 0.0967 | 0.0503 | 0.1662 |
| H16 | 0.2595 | 0.2668 | 0.2211 |
| H17 | 0.2787 | 0.1468 | 0.3513 |
| H18 | 0.4218 | 0.2235 | 0.2791 |
| H19 | 0.3436 | -0.1003 | -0.0094 |
| H20 | 0.1494 | -0.2258 | -0.0985 |
| H21 | -0.1957 | -0.1956 | 0.0345 |
| H22 | -0.0849 | -0.2966 | -0.0616 |
| H23 | -0.2340 | -0.0274 | -0.3710 |
| H24 | -0.4122 | 0.1641 | -0.2062 |
| H25 | -0.1119 | 0.0034 | 0.1499 |
| H26 | 0.0801 | 0.1271 | 0.2403 |

Angles: C1–O2–C3 117°, O2–C3–C4 116°, O2–C3–C15 124°, C4–C3–C15 120°, C3–C4–C5 120°, C4–C5–C6 121°, C5–C6–C7 120°, C5–C6–C14 119°, C7–C6–C14 121°, C6–C7–O8 112°, C7–O8–C9 116°, O8–C9–O10 124°, O8–C9–C11 110°, O10–C9–C11 125°, C9–C11–C12 118°, C11–C12–F13 122°, C6–C14–C15 121°, C3–C15–C14 120°

C11=C12 E: C9 and F13 on opposite sides

# CC(=O)C/C=C(/c1ccc(F)cc1)C1CC1

| atom | x (nm) | y (nm) | z (nm) |
| --- | --- | --- | --- |
| C1 | -0.4364 | 0.0940 | 0.1060 |
| C2 | -0.3274 | 0.0191 | 0.0338 |
| O3 | -0.3283 | -0.1014 | 0.0237 |
| C4 | -0.2159 | 0.1042 | -0.0247 |
| C5 | -0.1011 | 0.0232 | -0.0747 |
| C6 | 0.0248 | 0.0298 | -0.0288 |
| C7 | 0.1297 | -0.0576 | -0.0861 |
| C8 | 0.1004 | -0.1876 | -0.1285 |
| C9 | 0.1981 | -0.2689 | -0.1846 |
| C10 | 0.3264 | -0.2189 | -0.1974 |
| F11 | 0.4215 | -0.2969 | -0.2514 |
| C12 | 0.3602 | -0.0917 | -0.1552 |
| C13 | 0.2613 | -0.0120 | -0.0987 |
| C14 | 0.0653 | 0.1259 | 0.0786 |
| C15 | 0.1479 | 0.0771 | 0.1943 |
| C16 | 0.0042 | 0.1145 | 0.2160 |
| H17 | -0.3976 | 0.1281 | 0.2021 |
| H18 | -0.5214 | 0.0288 | 0.1229 |
| H19 | -0.4667 | 0.1826 | 0.0501 |
| H20 | -0.2610 | 0.1615 | -0.1066 |
| H21 | -0.1850 | 0.1775 | 0.0498 |
| H22 | -0.1240 | -0.0467 | -0.1541 |
| H23 | 0.0004 | -0.2265 | -0.1152 |
| H24 | 0.1763 | -0.3697 | -0.2168 |
| H25 | 0.4617 | -0.0567 | -0.1663 |
| H26 | 0.2867 | 0.0874 | -0.0646 |
| H27 | 0.0866 | 0.2268 | 0.0454 |
| H28 | 0.2241 | 0.1426 | 0.2338 |
| H29 | 0.1727 | -0.0280 | 0.1955 |
| H30 | -0.0659 | 0.0339 | 0.2316 |
| H31 | -0.0174 | 0.2056 | 0.2699 |

Angles: C1–C2–O3 122°, C1–C2–C4 116°, O3–C2–C4 122°, C2–C4–C5 113°, C4–C5–C6 126°, C5–C6–C7 120°, C5–C6–C14 122°, C7–C6–C14 118°, C6–C7–C8 121°, C6–C7–C13 121°, C8–C7–C13 118°, C7–C8–C9 121°, C8–C9–C10 119°, C9–C10–F11 119°, C9–C10–C12 122°, F11–C10–C12 119°, C10–C12–C13 119°, C7–C13–C12 121°, C6–C14–C15 120°, C6–C14–C16 120°, C15–C14–C16 60°, C14–C15–C16 60°, C14–C16–C15 60°

C5=C6 E: C4 and C7 on opposite sides

# NC(=O)/C=N\C(=O)Cc1ccncc1

| atom | x (nm) | y (nm) | z (nm) |
| --- | --- | --- | --- |
| N1 | 0.1151 | -0.0194 | -0.1898 |
| C2 | 0.1105 | 0.1131 | -0.1654 |
| O3 | 0.2043 | 0.1804 | -0.1272 |
| C4 | -0.0220 | 0.1824 | -0.1871 |
| N5 | -0.1382 | 0.1390 | -0.1607 |
| C6 | -0.1695 | 0.0114 | -0.1142 |
| O7 | -0.1775 | -0.0846 | -0.1878 |
| C8 | -0.1984 | 0.0046 | 0.0345 |
| C9 | -0.0699 | -0.0335 | 0.1034 |
| C10 | -0.0327 | -0.1670 | 0.1155 |
| C11 | 0.0909 | -0.1976 | 0.1707 |
| N12 | 0.1786 | -0.1057 | 0.2124 |
| C13 | 0.1419 | 0.0220 | 0.2008 |
| C14 | 0.0197 | 0.0628 | 0.1482 |
| H15 | 0.0340 | -0.0705 | -0.2203 |
| H16 | 0.2005 | -0.0679 | -0.1689 |
| H17 | -0.0118 | 0.2848 | -0.2219 |
| H18 | -0.2744 | -0.0717 | 0.0497 |
| H19 | -0.2346 | 0.1008 | 0.0701 |
| H20 | -0.0984 | -0.2460 | 0.0816 |
| H21 | 0.1215 | -0.3009 | 0.1815 |
| H22 | 0.2138 | 0.0955 | 0.2343 |
| H23 | -0.0033 | 0.1683 | 0.1411 |

Angles: N1–C2–O3 125°, N1–C2–C4 117°, O3–C2–C4 118°, C2–C4–N5 128°, C4–N5–C6 126°, N5–C6–O7 122°, N5–C6–C8 114°, O7–C6–C8 123°, C6–C8–C9 107°, C8–C9–C10 121°, C8–C9–C14 121°, C10–C9–C14 118°, C9–C10–C11 119°, C10–C11–N12 124°, C11–N12–C13 117°, N12–C13–C14 124°, C9–C14–C13 119°

C4=N5 Z: C2 and C6 on the same side

# C=C[C@H](C)N/C=C/C(C)(C)C

| atom | x (nm) | y (nm) | z (nm) |
| --- | --- | --- | --- |
| C1 | 0.0973 | 0.0537 | -0.2841 |
| C2 | 0.0164 | -0.0497 | -0.2623 |
| C3 | 0.0472 | -0.1647 | -0.1703 |
| C4 | 0.0608 | -0.2941 | -0.2493 |
| N5 | -0.0545 | -0.1842 | -0.0683 |
| C6 | -0.0786 | -0.0868 | 0.0284 |
| C7 | 0.0015 | 0.0152 | 0.0614 |
| C8 | -0.0232 | 0.1140 | 0.1726 |
| C9 | 0.0909 | 0.1040 | 0.2742 |
| C10 | -0.1556 | 0.0901 | 0.2442 |
| C11 | -0.0237 | 0.2551 | 0.1130 |
| H12 | 0.1927 | 0.0615 | -0.2333 |
| H13 | 0.0710 | 0.1330 | -0.3525 |
| H14 | -0.0793 | -0.0551 | -0.3135 |
| H15 | 0.1416 | -0.1444 | -0.1191 |
| H16 | -0.0327 | -0.3172 | -0.3008 |
| H17 | 0.0848 | -0.3767 | -0.1826 |
| H18 | 0.1388 | -0.2847 | -0.3245 |
| H19 | -0.1383 | -0.2274 | -0.1034 |
| H20 | -0.1707 | -0.1036 | 0.0826 |
| H21 | 0.0930 | 0.0316 | 0.0055 |
| H22 | 0.0929 | 0.0051 | 0.3203 |
| H23 | 0.0792 | 0.1787 | 0.3529 |
| H24 | 0.1873 | 0.1206 | 0.2258 |
| H25 | -0.1586 | -0.0085 | 0.2907 |
| H26 | -0.1689 | 0.1645 | 0.3230 |
| H27 | -0.2400 | 0.0986 | 0.1757 |
| H28 | -0.1050 | 0.2662 | 0.0411 |
| H29 | -0.0359 | 0.3302 | 0.1912 |
| H30 | 0.0702 | 0.2752 | 0.0610 |

Angles: C1–C2–C3 125°, C2–C3–C4 111°, C2–C3–N5 113°, C4–C3–N5 108°, C3–N5–C6 121°, N5–C6–C7 127°, C6–C7–C8 126°, C7–C8–C9 109°, C7–C8–C10 113°, C7–C8–C11 108°, C9–C8–C10 109°, C9–C8–C11 109°, C10–C8–C11 109°

C3 [C@H]: H15, C4, N5 anticlockwise seen from C2
C6=C7 E: N5 and C8 on opposite sides